# Bond dissociation enthalpies (calculated, gas phase, 298.15 K, some bonds left out, ±2 kJ/mol)

## O=C(C=C(O)CCl)CBr

bond: radicals formed; bond dissociation enthalpy (kJ/mol)
C-Br: [CH2]C(=O)C=C(O)CCl + [Br]; 255
C-Cl: [CH2]C(O)=CC(=O)CBr + [Cl]; 291
C-C: O=[C]C=C(O)CCl + [CH2]Br; 356
C-H: O=C(C=C(O)[CH]Cl)CBr + [H]; 359
C-H: O=C([CH]Br)C=C(O)CCl + [H]; 381
O-H: [O]C(=CC(=O)CBr)CCl + [H]; 398
C-C: O=[C]CBr + [CH]=C(O)CCl; 450
C-H: O=C([C]=C(O)CCl)CBr + [H]; 488
C-O: O=C(C=[C]CCl)CBr + [OH]; 492

## O=C(C=C(O)CO)C[N+](=O)[O-]

C-N: [CH2]C(=O)C=C(O)CO + O=[N+][O-]; 214
C-H: O=C(C=C(O)[CH]O)C[N+](=O)[O-] + [H]; 324
C-O: [CH2]C(O)=CC(=O)C[N+](=O)[O-] + [OH]; 342
C-C: O=[C]C=C(O)CO + [CH2][N+](=O)[O-]; 354
C-H: O=C([CH][N+](=O)[O-])C=C(O)CO + [H]; 404
O-H: [O]C(=CC(=O)C[N+](=O)[O-])CO + [H]; 408
O-H: [O]CC(O)=CC(=O)C[N+](=O)[O-] + [H]; 444
C-C: O=[C]C[N+](=O)[O-] + [CH]=C(O)CO; 463
C-H: O=C([C]=C(O)CO)C[N+](=O)[O-] + [H]; 493
C-O: O=C(C=[C]CO)C[N+](=O)[O-] + [OH]; 506

## O=C(C=C(O)CO)Cc1ccc(Cl)cc1

C-C: O=[C]C=C(O)CO + [CH2]c1ccc(Cl)cc1; 317
C-H: O=C(C=C(O)[CH]O)Cc1ccc(Cl)cc1 + [H]; 327
C-O: [CH2]C(O)=CC(=O)Cc1ccc(Cl)cc1 + [OH]; 342
C-H: O=C([CH]c1ccc(Cl)cc1)C=C(O)CO + [H]; 346
O-H: [O]C(=CC(=O)Cc1ccc(Cl)cc1)CO + [H]; 387
C-Cl: O=C(C=C(O)CO)Cc1cc[c]cc1 + [Cl]; 406
C-C: [CH2]C(=O)C=C(O)CO + Clc1cc[c]cc1; 407
O-H: [O]CC(O)=CC(=O)Cc1ccc(Cl)cc1 + [H]; 442
C-C: O=[C]Cc1ccc(Cl)cc1 + [CH]=C(O)CO; 458
C-H: O=C(C=C(O)CO)Cc1[c]cc(Cl)cc1 + [H]; 473
C-H: O=C(C=C(O)CO)Cc1c[c]c(Cl)cc1 + [H]; 479
C-H: O=C([C]=C(O)CO)Cc1ccc(Cl)cc1 + [H]; 487
C-O: O=C(C=[C]CO)Cc1ccc(Cl)cc1 + [OH]; 494

## O=C(C=C(O)Cc1ccccc1)Cc1cccs1

C-C: O=[C]C=C(O)Cc1ccccc1 + [CH2]c1cccs1; 308
C-H: O=C([CH]c1cccs1)C=C(O)Cc1ccccc1 + [H]; 331
C-H: O=C(C=C(O)[CH]c1ccccc1)Cc1cccs1 + [H]; 350
C-C: [CH2]C(O)=CC(=O)Cc1cccs1 + [c]1ccccc1; 386
O-H: [O]C(=CC(=O)Cc1cccs1)Cc1ccccc1 + [H]; 393
C-C: [CH2]C(=O)C=C(O)Cc1ccccc1 + [c]1cccs1; 426
C-C: O=[C]Cc1cccs1 + [CH]=C(O)Cc1ccccc1; 465
C-H: O=C(C=C(O)Cc1c[c]ccc1)Cc1cccs1 + [H]; 472
C-H: O=C(C=C(O)Cc1cc[c]cc1)Cc1cccs1 + [H]; 472
C-H: O=C(C=C(O)Cc1[c]cccc1)Cc1cccs1 + [H]; 473
C-H: O=C(C=C(O)Cc1ccccc1)Cc1[c]ccs1 + [H]; 483
C-H: O=C(C=C(O)Cc1ccccc1)Cc1c[c]cs1 + [H]; 483
C-H: O=C([C]=C(O)Cc1ccccc1)Cc1cccs1 + [H]; 483
C-H: O=C(C=C(O)Cc1ccccc1)Cc1cc[c]s1 + [H]; 492
C-O: O=C(C=[C]Cc1ccccc1)Cc1cccs1 + [OH]; 502

## O=C(C=C(O)F)CC(F)F

O-H: [O]C(F)=CC(=O)CC(F)F + [H]; 368
C-C: O=[C]C=C(O)F + [CH2]C(F)F; 381
C-H: O=C([CH]C(F)F)C=C(O)F + [H]; 401
C-H: O=C(C=C(O)F)C[C](F)F + [H]; 429
C-C: O=[C]CC(F)F + [CH]=C(O)F; 485
C-H: O=C([C]=C(O)F)CC(F)F + [H]; 503
C-F: O=C(C=C(O)F)C[CH]F + [F]; 508
C-O: O=C(C=[C]F)CC(F)F + [OH]; 540

## O=C(C=C(O)F)Cc1ccc(C(F)(F)F)cc1

C-C: O=[C]C=C(O)F + [CH2]c1ccc(C(F)(F)F)cc1; 325
O-H: [O]C(F)=CC(=O)Cc1ccc(C(F)(F)F)cc1 + [H]; 364
C-C: O=C(C=C(O)F)Cc1cc[c]cc1 + F[C](F)F; 462
C-H: O=C(C=C(O)F)Cc1[c]cc(C(F)(F)F)cc1 + [H]; 474
C-H: O=C(C=C(O)F)Cc1c[c]c(C(F)(F)F)cc1 + [H]; 478
C-C: O=[C]Cc1ccc(C(F)(F)F)cc1 + [CH]=C(O)F; 481
C-F: O=C(C=C(O)F)Cc1ccc([C](F)F)cc1 + [F]; 498
C-H: O=C([C]=C(O)F)Cc1ccc(C(F)(F)F)cc1 + [H]; 502
C-O: O=C(C=[C]F)Cc1ccc(C(F)(F)F)cc1 + [OH]; 539

## O=C(C=C(O)OC(F)(F)F)CF

C-O: [O]C(O)=CC(=O)CF + F[C](F)F; 316
C-C: O=[C]C=C(O)OC(F)(F)F + [CH2]F; 379
O-H: [O]C(=CC(=O)CF)OC(F)(F)F + [H]; 382
C-H: O=C([CH]F)C=C(O)OC(F)(F)F + [H]; 384
C-F: [CH2]C(=O)C=C(O)OC(F)(F)F + [F]; 438
C-C: O=[C]CF + [CH]=C(O)OC(F)(F)F; 483
C-H: O=C([C]=C(O)OC(F)(F)F)CF + [H]; 504
C-F: O=C(C=C(O)O[C](F)F)CF + [F]; 530
C-O: O=C(C=[C]OC(F)(F)F)CF + [OH]; 533

## O=C(C=C(O)[N+](=O)[O-])CC1CC1

C-H: O=C([CH]C1CC1)C=C(O)[N+](=O)[O-] + [H]; 359
O-H: [O]C(=CC(=O)CC1CC1)[N+](=O)[O-] + [H]; 385
C-C: [CH2]C(=O)C=C(O)[N+](=O)[O-] + [CH]1CC1; 386
C-C: O=[C]CC1CC1 + [CH]=C(O)[N+](=O)[O-]; 438
C-H: O=C(C=C(O)[N+](=O)[O-])C[C]1CC1 + [H]; 447
C-H: O=C(C=C(O)[N+](=O)[O-])CC1[CH]C1 + [H]; 455
C-H: O=C([C]=C(O)[N+](=O)[O-])CC1CC1 + [H]; 494
C-O: O=C(C=[C][N+](=O)[O-])CC1CC1 + [OH]; 517